**Calculated electron affinities of radicals (isolated molecules, 298.15 K, machine-learned potential, ±0.6 kcal/mol)**

| radical | anion | electron affinity (kcal/mol) |
| --- | --- | --- |
| [CH2]C(=O)NCC=Cc1cccc(F)c1 | [CH2-]C(=O)NCC=Cc1cccc(F)c1 | 41.4 |
| [CH2]C(=O)[SiH2]COC(C)=O | [CH2-]C(=O)[SiH2]COC(C)=O | 54.4 |
| CC(=O)[N]CC=Cc1cccc(F)c1 | CC(=O)[N-]CC=Cc1cccc(F)c1 | 68.9 |